# Geometry and vibrations (computed, gas phase, Å, at the energy minimum)

## CN(C)[C@H]1[C@@H](S)Cc2nc(C(F)F)[nH]c2C[C@@]1(F)C(=O)O, C12H16F3N3O2S

Harmonic vibrations (cm^-1): 16, 31, 66, 77, 82, 101, 117, 140, 157, 174, 193, 204, 229, 233, 241, 244, 287, 289, 306, 320, 331, 349, 362, 382, 390, 440, 452, 483, 490, 546, 562, 597, 630, 665, 674, 721, 734, 746, 787, 805, 829, 838, 868, 902, 908, 941, 986, 1008, 1033, 1039, 1060, 1083, 1086, 1119, 1124, 1131, 1157, 1172, 1186, 1199, 1208, 1220, 1235, 1254, 1275, 1289, 1313, 1321, 1334, 1372, 1374, 1378, 1387, 1391, 1422, 1449, 1462, 1477, 1489, 1495, 1498, 1510, 1512, 1521, 1531, 1541, 1588, 1648, 1849, 2698, 3012, 3028, 3035, 3041, 3058, 3082, 3089, 3092, 3102, 3108, 3111, 3127, 3143, 3144, 3649
Zero-point energy: 7.823 eV
Entropy at 298.15 K (vibrations below 60 cm^-1 counted as 60): 607.6 J/(mol K)
Rotational constants (GHz): 0.440, 0.177, 0.150

37
C12H16F3N3O2S
H 2.679 0.993 -2.769
C -3.359 -3.181 2.187
F -1.232 2.113 0.421
H -0.104 -1.602 -1.701
H -1.402 1.138 -1.645
H -1.695 -1.129 3.123
H 2.767 2.430 -1.724
N 1.934 0.750 -0.782
C -0.976 -0.636 1.177
S -0.019 0.511 -3.484
O 0.401 3.658 1.752
F -4.274 -2.496 2.925
H 3.131 -0.902 -0.390
C -2.444 -2.243 1.493
H 2.344 1.699 0.586
F -2.669 -3.955 3.069
C 0.556 1.265 -0.864
H -1.743 -1.152 -2.064
C 2.858 1.346 -1.752
C -0.901 -0.914 -1.414
C -0.502 0.533 -1.720
H -3.874 -3.820 1.476
N -2.261 -2.208 0.197
H 0.016 1.838 -3.658
C 0.039 1.599 0.564
H -0.348 0.881 2.510
O 2.205 2.470 1.202
H 2.009 -1.151 -1.733
H 1.418 -1.166 -0.060
C 0.893 2.705 1.223
N -1.694 -1.316 2.135
C -0.029 0.447 1.560
C -1.342 -1.201 -0.018
H 3.875 1.084 -1.459
C 2.121 -0.698 -0.744
H 0.980 0.059 1.717
H 0.643 2.248 -1.336

## CN(C)[C@H]1[C@H]2CC[C@H](Cc3ccc(Br)c([N+](=O)[O-])c3CN)[C@H]21, C16H22BrN3O2

Harmonic vibrations (cm^-1): 24, 31, 35, 60, 70, 79, 85, 98, 111, 139, 149, 152, 156, 224, 236, 250, 251, 262, 276, 288, 307, 329, 355, 367, 377, 402, 416, 463, 479, 522, 536, 610, 614, 655, 668, 699, 718, 733, 778, 787, 795, 810, 826, 842, 857, 864, 887, 902, 922, 943, 976, 980, 1002, 1016, 1039, 1046, 1058, 1066, 1068, 1087, 1101, 1117, 1124, 1140, 1147, 1174, 1176, 1188, 1209, 1217, 1219, 1224, 1240, 1256, 1274, 1286, 1304, 1322, 1328, 1331, 1339, 1343, 1356, 1376, 1393, 1403, 1426, 1439, 1445, 1453, 1478, 1485, 1489, 1500, 1502, 1505, 1507, 1507, 1520, 1548, 1590, 1612, 1640, 1663, 2942, 2946, 3017, 3022, 3028, 3040, 3046, 3060, 3076, 3077, 3081, 3093, 3108, 3125, 3128, 3142, 3165, 3175, 3177, 3214, 3495, 3581
Zero-point energy: 10.006 eV
Entropy at 298.15 K (vibrations below 60 cm^-1 counted as 60): 648.7 J/(mol K)
Rotational constants (GHz): 0.425, 0.112, 0.102

44
C16H22BrN3O2
H -1.587 -0.976 -4.528
H -4.405 1.452 0.112
C 0.929 0.876 -0.337
H 3.590 -2.540 0.189
N -3.523 1.554 0.600
C 1.043 0.199 2.026
H 5.155 -0.513 1.800
H -3.747 1.807 1.554
H -0.108 -0.953 0.437
H -0.180 0.617 -3.272
C -1.035 0.164 -2.787
C -0.419 1.483 -0.759
H -1.912 0.371 1.176
C 1.484 1.645 1.934
C 4.137 -0.752 2.103
N -4.393 -1.535 -0.932
H 2.815 1.771 0.235
H -3.391 -0.552 1.014
H 4.636 -1.250 -0.437
H 1.715 -1.864 1.746
C -2.434 -0.069 -0.839
C -2.818 0.273 0.580
C 0.719 -0.281 0.622
N 3.240 -0.592 0.971
H -0.924 1.909 0.107
O -4.361 -2.716 -0.634
H 1.484 2.929 0.157
C -3.207 -0.961 -1.579
H 1.460 0.555 -1.237
C -2.921 -1.306 -2.891
Br -4.020 -2.480 -3.863
H 0.674 2.279 2.300
H -0.216 2.316 -1.436
H 4.126 -1.780 2.497
C 1.889 -0.853 1.369
H 2.945 -1.346 -0.954
C 3.623 -1.482 -0.112
H 2.361 1.861 2.545
H 0.441 -0.106 2.871
C -1.322 0.510 -1.466
H 3.841 -0.075 2.902
C 1.760 1.913 0.443
O -5.327 -0.771 -0.722
C -1.817 -0.731 -3.502

## CN(C)[C@H]1[C@H]2CNCC[C@H]2[C@@H]2OCOC[C@@H]21, C12H22N2O2

Harmonic vibrations (cm^-1): 21, 83, 109, 132, 156, 170, 184, 227, 253, 281, 293, 312, 343, 348, 353, 392, 395, 452, 479, 499, 540, 557, 635, 656, 698, 718, 783, 826, 866, 894, 907, 933, 940, 957, 971, 990, 1019, 1032, 1049, 1068, 1077, 1087, 1102, 1109, 1119, 1129, 1140, 1153, 1163, 1178, 1184, 1203, 1211, 1234, 1248, 1252, 1272, 1278, 1289, 1311, 1317, 1319, 1339, 1345, 1350, 1364, 1367, 1384, 1386, 1388, 1401, 1408, 1423, 1442, 1447, 1472, 1479, 1487, 1496, 1498, 1500, 1504, 1508, 1515, 1522, 1541, 2869, 2932, 2939, 2999, 3006, 3021, 3026, 3030, 3032, 3040, 3046, 3065, 3070, 3081, 3084, 3088, 3089, 3106, 3131, 3133, 3140, 3496
Zero-point energy: 9.354 eV
Entropy at 298.15 K (vibrations below 60 cm^-1 counted as 60): 491.4 J/(mol K)
Rotational constants (GHz): 0.608, 0.557, 0.323

38
C12H22N2O2
H 1.180 -0.991 -0.998
H 3.073 0.560 -1.057
H 1.590 2.078 -2.547
H -1.537 -2.623 1.366
H -2.382 -0.427 -1.403
C -1.878 -0.740 -0.490
C 0.738 -0.726 1.117
H -1.289 2.016 -3.460
H 2.886 -2.129 1.811
O 3.391 -0.687 0.483
C -1.102 1.984 -2.388
C 1.065 1.161 -2.862
N -2.854 -1.364 0.398
C 2.600 0.335 -0.106
H -0.959 -1.139 3.250
C -0.530 0.034 1.493
H 2.609 1.241 0.507
C 2.950 -1.035 1.784
H -1.830 1.267 0.276
H -1.166 -1.514 -0.789
H 0.439 1.848 -0.294
H -0.735 2.973 -2.070
H -0.185 0.936 2.006
H 0.805 1.265 -3.915
H -2.998 -2.272 2.267
H 1.745 0.320 -2.767
H -2.048 1.794 -1.884
O 1.725 -0.454 2.107
C -1.131 0.437 0.144
H -3.585 -0.697 0.618
H 0.579 -1.809 1.078
C -2.232 -1.823 1.635
C -1.497 -0.723 2.395
H -2.235 -0.021 2.794
N -0.147 0.927 -2.098
C 1.176 -0.182 -0.266
H 3.660 -0.676 2.528
C 0.109 0.857 -0.664